One bond to hydrogen stretched or pressed, calculated positions (Å) and forces (kcal/mol/Å, ±0.2). Atoms in the order of the SMILES, hydrogens last

molecule,bond,relaxed length (Å),length (Å),"force on H, away from its neighbour (kcal/mol/Å)",energy above the relaxed shape (kcal/mol)
CC(=O)CCC(=O)OCO,C5–H16,1.091,1.418,-102.6,22.7

CC(=O)CCC(=O)OCO:

atom,x (Å),y (Å),z (Å),Fx (kcal/mol/Å),Fy (kcal/mol/Å),Fz (kcal/mol/Å)
C1,-2.655,0.083,-1.831,-0.9,-0.2,-0.4
C2,-1.853,-0.126,-0.578,0.5,1.2,2.3
O3,-1.971,0.589,0.393,0.1,-0.5,-0.5
C4,-0.875,-1.283,-0.589,4.3,-4.7,-0.7
C5,0.069,-1.238,0.594,48.2,-65.4,-2.4
C6,0.963,-0.032,0.528,5.5,-7.2,1.6
O7,1.170,0.616,-0.473,-1.1,0.7,-1.4
O8,1.543,0.229,1.705,-0.7,0.4,-0.2
C9,2.397,1.389,1.687,0.2,-0.4,1.1
O10,3.526,1.200,0.917,-0.3,0.0,-0.2
H11,-1.997,0.483,-2.603,0.4,0.0,-0.1
H12,-3.052,-0.863,-2.200,0.0,0.2,0.0
H13,-3.462,0.786,-1.646,0.5,-0.3,0.1
H14,-0.325,-1.265,-1.530,-0.1,0.1,0.0
H15,-1.456,-2.207,-0.581,-0.3,-0.4,0.0
H16,0.913,-2.378,0.601,-60.4,82.9,0.9
H17,-0.474,-1.211,1.536,4.3,-6.7,0.7
H18,1.797,2.230,1.343,-0.1,0.3,-0.1
H19,2.707,1.514,2.718,-0.2,0.0,-0.8
H20,3.236,1.225,-0.001,0.2,0.0,0.2